Calculated conformers of CNc1cocc1C(=O)Nc1nn[nH]n1 (isolated molecules, atoms numbered as in the SMILES, hydrogens last, machine-learned potential, ±0.4 kJ/mol)

| conformer | shape | relative energy (kJ/mol) |
| --- | --- | --- |
| 1 | C1-N2-C3-C4 16°; C6-C7-C8-O9 -160°; C7-C8-N10-C11 -180°; C8-N10-C11-N12 -169°; hydrogen bond N2-H···O9 2.19 Å | 0.0 |
| 2 | C1-N2-C3-C4 -2°; C6-C7-C8-O9 -15°; C7-C8-N10-C11 -178°; C8-N10-C11-N12 169° | 2.1 |
| 3 | C1-N2-C3-C4 -95°; C6-C7-C8-O9 12°; C7-C8-N10-C11 -180°; C8-N10-C11-N12 -180° | 3.0 |
| 4 | C1-N2-C3-C4 16°; C6-C7-C8-O9 -160°; C7-C8-N10-C11 179°; C8-N10-C11-N12 47°; hydrogen bond N2-H···O9 2.19 Å | 6.3 |
| 5 | C1-N2-C3-C4 15°; C6-C7-C8-O9 -154°; C7-C8-N10-C11 32°; C8-N10-C11-N12 166°; hydrogen bond N2-H···O9 2.13 Å | 7.6 |